Enthalpies of homolysis, calculated (gas phase, 298.15 K, from a machine-learned potential, ±0.03 eV)

CC(=O)OCOc1cccc(C(=O)O)c1

bond: radicals formed | enthalpy of homolysis (eV)
C-H: CC(=O)OCOc1cc[c]c(C(=O)O)c1 + [H] | 4.978
C-H: CC(=O)OCOc1[c]c(C(=O)O)ccc1 + [H] | 4.960
C-H: CC(=O)OCOc1[c]ccc(C(=O)O)c1 + [H] | 4.930
C-H: CC(=O)OCOc1c[c]cc(C(=O)O)c1 + [H] | 4.907
C-O: CC(=O)OCOc1cccc([C]=O)c1 + [OH] | 4.750
O-H: CC(=O)OCOc1cccc(C([O])=O)c1 + [H] | 4.749
C-C: CC(=O)OCOc1c[c]ccc1 + O=[C]O | 4.636
C-O: CC(=O)OC[O] + O=C(O)c1c[c]ccc1 | 4.345
C-H: CC(=O)O[CH]Oc1cccc(C(=O)O)c1 + [H] | 4.325
C-H: [CH2]C(=O)OCOc1cccc(C(=O)O)c1 + [H] | 4.312
C-O: C[C]=O + [O]COc1cccc(C(=O)O)c1 | 4.227
C-C: [CH3] + O=[C]OCOc1cccc(C(=O)O)c1 | 4.114
C-O: CC([O])=O + [CH2]Oc1cccc(C(=O)O)c1 | 3.894
C-O: [CH2]OC(C)=O + [O]c1cccc(C(=O)O)c1 | 3.066

CC(=O)OCOc1cccc(C(C)=O)c1

C-H: CC(=O)OCOc1[c]ccc(C(C)=O)c1 + [H] | 4.933
C-H: CC(=O)OCOc1c[c]cc(C(C)=O)c1 + [H] | 4.900
C-H: CC(=O)OCOc1cc[c]c(C(C)=O)c1 + [H] | 4.894
C-H: CC(=O)OCOc1[c]c(C(C)=O)ccc1 + [H] | 4.887
C-O: CC(=O)OC[O] + CC(=O)c1c[c]ccc1 | 4.345
C-H: CC(=O)O[CH]Oc1cccc(C(C)=O)c1 + [H] | 4.316
C-H: [CH2]C(=O)OCOc1cccc(C(C)=O)c1 + [H] | 4.275
C-C: CC(=O)OCOc1c[c]ccc1 + C[C]=O | 4.256
C-O: C[C]=O + CC(=O)c1cccc(OC[O])c1 | 4.226
C-H: [CH2]C(=O)c1cccc(OCOC(C)=O)c1 + [H] | 4.193
C-C: [CH3] + CC(=O)c1cccc(OCO[C]=O)c1 | 4.101
C-O: CC([O])=O + [CH2]Oc1cccc(C(C)=O)c1 | 3.894
C-C: CC(=O)OCOc1cccc([C]=O)c1 + [CH3] | 3.694
C-O: [CH2]OC(C)=O + CC(=O)c1cccc([O])c1 | 3.042

CC(=O)OCOc1cccc(C(F)(F)F)c1

C-F: CC(=O)OCOc1cccc([C](F)F)c1 + [F] | 5.174
C-H: CC(=O)OCOc1cc[c]c(C(F)(F)F)c1 + [H] | 4.993
C-H: CC(=O)OCOc1[c]c(C(F)(F)F)ccc1 + [H] | 4.966
C-H: CC(=O)OCOc1[c]ccc(C(F)(F)F)c1 + [H] | 4.935
C-H: CC(=O)OCOc1c[c]cc(C(F)(F)F)c1 + [H] | 4.917
C-C: CC(=O)OCOc1c[c]ccc1 + F[C](F)F | 4.791
C-O: CC(=O)OC[O] + FC(F)(F)c1c[c]ccc1 | 4.351
C-H: CC(=O)O[CH]Oc1cccc(C(F)(F)F)c1 + [H] | 4.322
C-H: [CH2]C(=O)OCOc1cccc(C(F)(F)F)c1 + [H] | 4.315
C-O: C[C]=O + [O]COc1cccc(C(F)(F)F)c1 | 4.231
C-C: [CH3] + O=[C]OCOc1cccc(C(F)(F)F)c1 | 4.112
C-O: CC([O])=O + [CH2]Oc1cccc(C(F)(F)F)c1 | 3.897
C-O: [CH2]OC(C)=O + [O]c1cccc(C(F)(F)F)c1 | 3.076

CC(=O)OCOc1cccc(C2CC2)c1

C-H: CC(=O)OCOc1cc[c]c(C2CC2)c1 + [H] | 4.931
C-H: CC(=O)OCOc1[c]ccc(C2CC2)c1 + [H] | 4.918
C-C: CC(=O)OCOc1c[c]ccc1 + [CH]1CC1 | 4.885
C-H: CC(=O)OCOc1c[c]cc(C2CC2)c1 + [H] | 4.878
C-H: CC(=O)OCOc1[c]c(C2CC2)ccc1 + [H] | 4.873
C-H: CC(=O)OCOc1cccc(C2[CH]C2)c1 + [H] | 4.696
C-O: CC(=O)OC[O] + [c]1cccc(C2CC2)c1 | 4.324
C-H: CC(=O)O[CH]Oc1cccc(C2CC2)c1 + [H] | 4.307
C-H: [CH2]C(=O)OCOc1cccc(C2CC2)c1 + [H] | 4.276
C-H: CC(=O)OCOc1cccc([C]2CC2)c1 + [H] | 4.237
C-O: C[C]=O + [O]COc1cccc(C2CC2)c1 | 4.214
C-C: [CH3] + O=[C]OCOc1cccc(C2CC2)c1 | 4.105
C-O: CC([O])=O + [CH2]Oc1cccc(C2CC2)c1 | 3.879
C-O: [CH2]OC(C)=O + [O]c1cccc(C2CC2)c1 | 2.989

CC(=O)OCOc1cccc(Cl)c1

C-H: CC(=O)OCOc1cc[c]c(Cl)c1 + [H] | 5.006
C-H: CC(=O)OCOc1[c]c(Cl)ccc1 + [H] | 4.981
C-H: CC(=O)OCOc1[c]ccc(Cl)c1 + [H] | 4.940
C-H: CC(=O)OCOc1c[c]cc(Cl)c1 + [H] | 4.900
C-O: CC(=O)OC[O] + Clc1c[c]ccc1 | 4.326
C-H: CC(=O)O[CH]Oc1cccc(Cl)c1 + [H] | 4.312
C-H: [CH2]C(=O)OCOc1cccc(Cl)c1 + [H] | 4.287
C-O: C[C]=O + [O]COc1cccc(Cl)c1 | 4.223
C-Cl: CC(=O)OCOc1c[c]ccc1 + [Cl] | 4.196
C-C: [CH3] + O=[C]OCOc1cccc(Cl)c1 | 4.100
C-O: CC([O])=O + [CH2]Oc1cccc(Cl)c1 | 3.888
C-O: [CH2]OC(C)=O + [O]c1cccc(Cl)c1 | 3.038

CC(=O)OCOc1cccc(N)c1

C-H: CC(=O)OCOc1cc[c]c(N)c1 + [H] | 4.951
C-H: CC(=O)OCOc1[c]c(N)ccc1 + [H] | 4.945
C-H: CC(=O)OCOc1[c]ccc(N)c1 + [H] | 4.944
C-H: CC(=O)OCOc1c[c]cc(N)c1 + [H] | 4.876
C-N: CC(=O)OCOc1c[c]ccc1 + [NH2] | 4.522
C-O: CC(=O)OC[O] + Nc1c[c]ccc1 | 4.327
C-H: CC(=O)O[CH]Oc1cccc(N)c1 + [H] | 4.295
C-H: [CH2]C(=O)OCOc1cccc(N)c1 + [H] | 4.278
C-O: C[C]=O + Nc1cccc(OC[O])c1 | 4.209
C-C: [CH3] + Nc1cccc(OCO[C]=O)c1 | 4.073
N-H: CC(=O)OCOc1cccc([NH])c1 + [H] | 3.939
C-O: CC([O])=O + [CH2]Oc1cccc(N)c1 | 3.881
C-O: [CH2]OC(C)=O + Nc1cccc([O])c1 | 2.972

CC(=O)OCOc1cccc(O)c1

C-H: CC(=O)OCOc1[c]c(O)ccc1 + [H] | 5.005
C-H: CC(=O)OCOc1cc[c]c(O)c1 + [H] | 4.956
C-H: CC(=O)OCOc1[c]ccc(O)c1 + [H] | 4.947
C-H: CC(=O)OCOc1c[c]cc(O)c1 + [H] | 4.887
C-O: CC(=O)OCOc1c[c]ccc1 + [OH] | 4.835
C-O: CC(=O)OC[O] + Oc1c[c]ccc1 | 4.329
C-H: CC(=O)O[CH]Oc1cccc(O)c1 + [H] | 4.302
C-H: [CH2]C(=O)OCOc1cccc(O)c1 + [H] | 4.278
C-O: C[C]=O + [O]COc1cccc(O)c1 | 4.216
C-C: [CH3] + O=[C]OCOc1cccc(O)c1 | 4.085
C-O: CC([O])=O + [CH2]Oc1cccc(O)c1 | 3.882
O-H: CC(=O)OCOc1cccc([O])c1 + [H] | 3.770
C-O: [CH2]OC(C)=O + [O]c1cccc(O)c1 | 2.972

CC(=O)OCOc1cccc(S)c1

C-H: CC(=O)OCOc1cc[c]c(S)c1 + [H] | 4.937
C-H: CC(=O)OCOc1[c]ccc(S)c1 + [H] | 4.933
C-H: CC(=O)OCOc1[c]c(S)ccc1 + [H] | 4.932
C-H: CC(=O)OCOc1c[c]cc(S)c1 + [H] | 4.886
C-O: CC(=O)OC[O] + Sc1c[c]ccc1 | 4.322
C-H: CC(=O)O[CH]Oc1cccc(S)c1 + [H] | 4.304
C-H: [CH2]C(=O)OCOc1cccc(S)c1 + [H] | 4.278
C-O: C[C]=O + [O]COc1cccc(S)c1 | 4.217
C-C: [CH3] + O=[C]OCOc1cccc(S)c1 | 4.092
C-O: CC([O])=O + [CH2]Oc1cccc(S)c1 | 3.884
C-S: CC(=O)OCOc1c[c]ccc1 + [SH] | 3.800
S-H: CC(=O)OCOc1cccc([S])c1 + [H] | 3.482
C-O: [CH2]OC(C)=O + [O]c1cccc(S)c1 | 3.005